**Calculated geometry (gas phase, Å, at the energy minimum)**

C=C(C)/C=C\S(C)(=O)=O, C6H10O2S

Rotational constants (GHz): 3.060, 0.881, 0.797

19
C=C(C)/C=C\S(C)(=O)=O
C -2.05 1.88 1.44
C -1.24 1.18 0.63
C -1.26 1.40 -0.86
C -0.35 0.21 1.26
C 0.56 -0.64 0.76
S 1.03 -0.91 -0.92
C 2.22 -2.20 -0.73
O 1.71 0.24 -1.42
O -0.08 -1.45 -1.65
H -2.03 1.72 2.51
H -2.74 2.61 1.06
H -1.98 2.18 -1.10
H -0.28 1.69 -1.23
H -1.54 0.49 -1.38
H -0.44 0.18 2.34
H 1.12 -1.26 1.44
H 2.56 -2.42 -1.74
H 1.75 -3.07 -0.30
H 3.05 -1.84 -0.12

C[S@@](=O)/N=C/C=C\c1cccs1, C8H9NOS2

Rotational constants (GHz): 1.742, 0.308, 0.275

21
C[S@@](=O)/N=C/C=C\c1cccs1
C -0.48 1.46 3.78
S -0.77 2.27 2.21
O 0.55 2.40 1.56
N -1.63 0.95 1.57
C -1.14 0.48 0.48
C -1.82 -0.59 -0.23
C -1.31 -1.26 -1.28
C 0.02 -1.13 -1.85
C 1.22 -0.79 -1.27
C 2.30 -0.80 -2.18
C 1.92 -1.16 -3.44
S 0.25 -1.48 -3.53
H 0.13 0.57 3.59
H -1.44 1.20 4.23
H 0.06 2.17 4.41
H -0.23 0.91 0.05
H -2.81 -0.84 0.13
H -1.96 -1.98 -1.77
H 1.32 -0.57 -0.22
H 3.32 -0.57 -1.91
H 2.53 -1.24 -4.32

C[S@@](=O)/N=C\C=C\c1cccs1, C8H9NOS2

Rotational constants (GHz): 2.182, 0.284, 0.258

21
C[S@@](=O)/N=C\C=C\c1cccs1
C -0.82 3.63 2.76
S -0.40 3.31 1.05
O 0.91 2.64 1.08
N -1.71 2.28 0.82
C -1.62 1.11 0.30
C -0.46 0.36 -0.14
C -0.63 -0.87 -0.66
C 0.41 -1.75 -1.14
C 0.24 -3.01 -1.64
C 1.46 -3.63 -2.02
C 2.53 -2.82 -1.79
S 2.08 -1.31 -1.13
H -1.82 4.05 2.82
H -0.08 4.33 3.13
H -0.76 2.68 3.30
H -2.57 0.60 0.16
H 0.52 0.80 -0.03
H -1.64 -1.27 -0.73
H -0.73 -3.48 -1.73
H 1.53 -4.62 -2.43
H 3.57 -3.03 -1.98